**Isomers (computed, isolated molecules, 298.15 K, from a machine-learned potential, ±1 kJ/mol)**

C7H13Br

| isomer | relative enthalpy (kJ/mol) |
| --- | --- |
| C=CC[C@H](Br)CCC | 9.5 |
| CC(C)(C)[C@H]1C[C@@H]1Br | 34.1 |
| C[C@H](CCBr)C1CC1 | 35.1 |
| BrCCCC1CCC1 | 35.6 |
| C=CCC[C@H](Br)CC | 5.5 |
| C/C(=C\Br)C(C)(C)C | 0.0 |
| C=CCCC[C@H](C)Br | 6.7 |
| CC(C)(Br)CC1CC1 | 20.8 |

C9H14O

| isomer | relative enthalpy (kJ/mol) |
| --- | --- |
| O=C[C@]12CCCC[C@H]1CC2 | 0.0 |
| O=C[C@]12CCCC[C@@H]1CC2 | 36.4 |

C10H14O3S

| isomer | relative enthalpy (kJ/mol) |
| --- | --- |
| C=C[C@H](OC/C=C/C#CC)S(C)(=O)=O | 2.9 |
| C=C[C@H](OC/C=C\C#CC)S(C)(=O)=O | 0.0 |